## Calculated reaction energies (gas phase, 298.15 K, machine-learned potential, ±3 kJ/mol)

| reaction | heat of reaction (kJ/mol) | ΔG (kJ/mol) |
| --- | --- | --- |
| CCOC1COC2CCCCC2C1 + C (methane) -> CC (ethane) + COC1COC2CCCCC2C1 | 26.6 | 23.8 |
| CCOC1COC2CCCCC2C1 + ClCl (chlorine) -> CCOC1COC2CCCCC2(Cl)C1 + Cl (hydrogen chloride) | -133.5 | -128.9 |
| CCOC1COC2CCCCC2C1 + ClCl (chlorine) -> ClCCOC1COC2CCCCC2C1 + Cl (hydrogen chloride) | -113.7 | -109.1 |
| CC(=O)Oc1nccc([N+](=O)[O-])n1 + ClCl (chlorine) -> CC(=O)Oc1nc(Cl)cc([N+](=O)[O-])n1 + Cl (hydrogen chloride) | -120.9 | -118.6 |
| CC(=O)Oc1nccc([N+](=O)[O-])n1 + ClCl (chlorine) -> O=C(CCl)Oc1nccc([N+](=O)[O-])n1 + Cl (hydrogen chloride) | -91.7 | -88.2 |
| CC(=O)Oc1nccc([N+](=O)[O-])n1 + 3 [H][H] (hydrogen) -> CC(=O)Oc1nccc(N)n1 + 2 O (water) | -519.4 | -506.1 |
| CC(=O)Oc1nccc([N+](=O)[O-])n1 + ClCl (chlorine) -> CC(=O)Oc1ncc(Cl)c([N+](=O)[O-])n1 + Cl (hydrogen chloride) | -92.2 | -91.4 |